# Calculated bonds broken and formed (gas phase, 298.15 K, bond dissociation enthalpies in kJ/mol, ±2 kJ/mol)

Cc1nc(C=NO)co1 + OO → CO + ON=Cc1coc(O)n1; broken C-C in Cc1nc(C=NO)co1 478.3, O-O in OO 209.5; formed C-O in CO 384.1, C-O in ON=Cc1coc(O)n1 511.2; ΔH 687.8 - 895.3 = -207.5 kJ/mol

Oc1csc(F)n1 + N → Nc1csc(F)n1 + O; broken C-O in Oc1csc(F)n1 483.6, N-H in N 448.6; formed C-N in Nc1csc(F)n1 451.0, O-H in O 496.4; ΔH 932.2 - 947.4 = -15.2 kJ/mol